# Computed enthalpies of homolysis (isolated molecules, 298.15 K, ±0.5 kcal/mol)

## 2-bromofuran (Brc1ccco1)

bond,radicals formed,enthalpy of homolysis (kcal/mol)
C-Br,bromine atom ([Br]) + [c]1ccco1,85.9
C-H,Brc1c[c]co1 + hydrogen atom ([H]),119.9
C-H,Brc1cc[c]o1 + hydrogen atom ([H]),120.5
C-H,Brc1[c]cco1 + hydrogen atom ([H]),121.2

## C#Cc1ccc(C=O)o1

bond,radicals formed,enthalpy of homolysis (kcal/mol)
C-H,C#Cc1ccc([C]=O)o1 + hydrogen atom ([H]),91.7
C-C,C#Cc1cc[c]o1 + formyl radical ([CH]=O),106.0
C-H,C#Cc1[c]cc(C=O)o1 + hydrogen atom ([H]),120.7
C-H,C#Cc1c[c]c(C=O)o1 + hydrogen atom ([H]),121.2
C-H,[C]#Cc1ccc(C=O)o1 + hydrogen atom ([H]),127.4
C-C,[C]#C + O=Cc1cc[c]o1,146.1

## C#Cc1ccc(Cl)o1

bond,radicals formed,enthalpy of homolysis (kcal/mol)
C-Cl,C#Cc1cc[c]o1 + chlorine atom ([Cl]),100.9
C-H,C#Cc1[c]cc(Cl)o1 + hydrogen atom ([H]),120.5
C-H,C#Cc1c[c]c(Cl)o1 + hydrogen atom ([H]),121.4
C-H,[C]#Cc1ccc(Cl)o1 + hydrogen atom ([H]),124.8
C-C,[C]#C + Clc1cc[c]o1,147.0

## C#Cc1ccc(OC)o1

bond,radicals formed,enthalpy of homolysis (kcal/mol)
C-O,C#Cc1ccc([O])o1 + methyl radical ([CH3]),44.0
C-H,C#Cc1ccc(O[CH2])o1 + hydrogen atom ([H]),99.2
C-O,C#Cc1cc[c]o1 + methoxy radical (C[O]),109.4
C-H,[C]#Cc1ccc(OC)o1 + hydrogen atom ([H]),119.4
C-H,C#Cc1[c]cc(OC)o1 + hydrogen atom ([H]),120.1
C-H,C#Cc1c[c]c(OC)o1 + hydrogen atom ([H]),121.0
C-C,[C]#C + COc1cc[c]o1,147.9

## C=Cc1ccc(Br)o1

bond,radicals formed,enthalpy of homolysis (kcal/mol)
C-Br,C=Cc1cc[c]o1 + bromine atom ([Br]),86.1
C-H,C=[C]c1ccc(Br)o1 + hydrogen atom ([H]),104.5
C-H,[CH]=Cc1ccc(Br)o1 + hydrogen atom ([H]),113.0
C-H,C=Cc1[c]cc(Br)o1 + hydrogen atom ([H]),119.9
C-H,C=Cc1c[c]c(Br)o1 + hydrogen atom ([H]),121.1
C-C,vinyl radical ([CH]=C) + Brc1cc[c]o1,127.0

## C=Cc1ccc(C=O)o1

bond,radicals formed,enthalpy of homolysis (kcal/mol)
C-H,C=Cc1ccc([C]=O)o1 + hydrogen atom ([H]),91.1
C-H,C=[C]c1ccc(C=O)o1 + hydrogen atom ([H]),102.8
C-C,C=Cc1cc[c]o1 + formyl radical ([CH]=O),106.6
C-H,[CH]=Cc1ccc(C=O)o1 + hydrogen atom ([H]),112.9
C-H,C=Cc1[c]cc(C=O)o1 + hydrogen atom ([H]),120.1
C-H,C=Cc1c[c]c(C=O)o1 + hydrogen atom ([H]),120.5
C-C,vinyl radical ([CH]=C) + O=Cc1cc[c]o1,126.3

## C=Cc1ccc(S)o1

bond,radicals formed,enthalpy of homolysis (kcal/mol)
S-H,C=Cc1ccc([S])o1 + hydrogen atom ([H]),70.3
C-S,C=Cc1cc[c]o1 + sulfanyl radical ([SH]),94.9
C-H,C=[C]c1ccc(S)o1 + hydrogen atom ([H]),104.2
C-H,[CH]=Cc1ccc(S)o1 + hydrogen atom ([H]),112.9
C-H,C=Cc1[c]cc(S)o1 + hydrogen atom ([H]),119.8
C-H,C=Cc1c[c]c(S)o1 + hydrogen atom ([H]),122.1
C-C,vinyl radical ([CH]=C) + Sc1cc[c]o1,125.9

## C=Cc1ccc(SC)o1

bond,radicals formed,enthalpy of homolysis (kcal/mol)
C-S,C=Cc1ccc([S])o1 + methyl radical ([CH3]),57.6
C-S,C=Cc1cc[c]o1 + C[S],93.9
C-H,[CH2]Sc1ccc(C=C)o1 + hydrogen atom ([H]),95.6
C-H,C=[C]c1ccc(SC)o1 + hydrogen atom ([H]),103.9
C-H,[CH]=Cc1ccc(SC)o1 + hydrogen atom ([H]),112.9
C-H,C=Cc1[c]cc(SC)o1 + hydrogen atom ([H]),119.7
C-H,C=Cc1c[c]c(SC)o1 + hydrogen atom ([H]),120.2
C-C,vinyl radical ([CH]=C) + CSc1cc[c]o1,125.7